Distorted molecules, calculated forces (eV/Å, ±0.009) and positions (Å). Atoms in the order of the SMILES, hydrogens last

**C[Si](C)(C)/C=C\C=O**

Energy above the relaxed shape: 4.192 eV

C1: force (0.059, -6.134, 1.514); at (-2.503, 0.204, -0.040)
Si2: force (0.619, 0.237, 2.716); at (-0.641, 0.307, -0.052)
C3: force (-2.344, 4.627, -8.207); at (0.002, 1.326, 1.473)
C4: force (-2.193, 3.531, -0.829); at (-0.031, 0.912, -1.610)
C5: force (-1.812, -4.784, 0.027); at (0.125, -1.366, 0.214)
C6: force (0.379, 0.371, -0.556); at (1.389, -1.903, 0.210)
C7: force (7.618, -2.293, 2.759); at (2.483, -0.981, -0.052)
O8: force (-7.490, 1.750, -1.346); at (3.866, -1.369, 0.115)
H9: force (-0.499, -0.053, -0.100); at (-3.075, 1.098, -0.196)
H10: force (0.706, 2.705, -2.718); at (-2.810, -0.506, 1.026)
H11: force (-0.002, 3.026, 1.186); at (-2.694, -0.783, -0.777)
H12: force (2.947, 0.309, -0.057); at (0.999, 1.515, 1.426)
H13: force (-2.201, -2.655, 6.220); at (-0.274, 0.921, 2.283)
H14: force (0.973, -2.397, 1.080); at (-0.508, 2.408, 1.244)
H15: force (-0.343, -1.001, -1.120); at (-0.309, 0.303, -2.418)
H16: force (1.489, 0.293, 0.034); at (0.985, 1.152, -1.691)
H17: force (1.306, -1.793, 0.250); at (-0.639, 1.921, -1.794)
H18: force (1.887, 2.618, 0.088); at (-0.694, -2.315, 0.300)
H19: force (-0.779, 1.540, -0.308); at (1.701, -2.984, 0.377)
H20: force (-0.322, 0.101, -0.634); at (2.367, 0.093, 0.017)

**C[S@](=O)[C@@H]1CCC=C[C@@H]1[Si](C)(C)C**

Energy above the relaxed shape: 1.216 eV

C1: force (-1.740, -1.222, 4.883); at (2.868, -1.198, -0.927)
S2: force (0.172, -0.554, -0.078); at (1.287, -1.615, -1.640)
O3: force (-0.086, 0.511, -0.450); at (0.835, -0.469, -2.452)
C4: force (-0.072, -1.081, 0.438); at (0.250, -1.596, -0.175)
C5: force (-0.126, 1.662, 2.227); at (-1.180, -1.969, -0.660)
C6: force (4.990, 1.191, -1.519); at (-2.081, -2.297, 0.629)
C7: force (0.898, 0.528, 0.228); at (-1.775, -1.354, 1.727)
C8: force (0.608, -2.109, -4.470); at (-0.762, -0.481, 1.856)
C9: force (-1.180, 1.822, 2.859); at (0.323, -0.351, 0.641)
Si10: force (0.484, -0.025, -0.299); at (0.003, 1.445, -0.038)
C11: force (0.146, -0.638, 1.246); at (-1.394, 1.603, -1.288)
C12: force (0.404, -0.528, -0.812); at (1.575, 2.142, -0.756)
C13: force (0.898, 0.287, -0.954); at (-0.401, 2.543, 1.437)
H14: force (2.457, -0.053, -2.710); at (3.592, -1.227, -1.619)
H15: force (-0.572, 1.182, -1.619); at (3.125, -1.995, -0.103)
H16: force (-0.165, 0.079, -0.394); at (2.863, -0.253, -0.382)
H17: force (-0.184, 0.057, -0.652); at (0.627, -2.403, 0.497)
H18: force (-0.231, -0.813, -0.840); at (-1.095, -2.811, -1.292)
H19: force (0.309, -0.824, 0.123); at (-1.610, -1.081, -1.176)
H20: force (-3.995, 0.160, -0.881); at (-3.016, -2.206, 0.302)
H21: force (-0.001, -1.217, 0.549); at (-1.859, -3.294, 0.893)
H22: force (-1.117, 0.014, 1.292); at (-2.420, -1.432, 2.544)
H23: force (0.307, 1.259, 1.775); at (-0.697, 0.158, 2.656)
H24: force (-0.639, -0.162, -0.723); at (1.293, -0.267, 1.209)
H25: force (-0.112, 0.195, -0.253); at (-2.295, 1.207, -0.808)
H26: force (-0.227, 0.865, 0.044); at (-1.535, 2.620, -1.576)
H27: force (0.208, -0.642, -0.647); at (-1.190, 1.060, -2.179)
H28: force (-0.353, 0.655, -0.074); at (1.483, 3.182, -1.012)
H29: force (0.051, -0.279, 0.110); at (2.435, 2.110, -0.088)
H30: force (-0.013, 0.143, 0.630); at (1.818, 1.630, -1.709)
H31: force (-1.215, 0.017, 0.527); at (-1.342, 2.262, 1.822)
H32: force (0.237, 0.031, 0.154); at (0.328, 2.450, 2.232)
H33: force (-0.140, -0.513, 0.290); at (-0.402, 3.592, 1.080)

**COC(=S)Cc1ccc(F)cc1**

Energy above the relaxed shape: 0.472 eV

C1: force (-1.053, -0.314, 1.764); at (-3.229, 0.475, -0.937)
O2: force (-2.514, 3.135, -0.676); at (-2.203, 0.122, 0.057)
C3: force (1.512, -2.324, -0.327); at (-1.665, -1.016, -0.038)
S4: force (0.000, 0.026, 0.136); at (-1.971, -2.170, -1.165)
C5: force (0.586, -3.023, -0.106); at (-0.590, -1.107, 1.008)
C6: force (-0.765, -0.331, 0.439); at (0.656, -0.376, 0.597)
C7: force (-1.269, -0.730, 0.485); at (1.534, -0.910, -0.327)
C8: force (3.118, 0.012, -2.105); at (2.617, -0.215, -0.717)
C9: force (-1.308, -0.361, 0.397); at (2.905, 1.023, -0.181)
F10: force (0.560, 0.313, -0.140); at (3.964, 1.702, -0.583)
C11: force (1.461, 2.170, 0.214); at (2.026, 1.560, 0.743)
C12: force (-1.420, 0.378, 1.138); at (0.915, 0.868, 1.125)
H13: force (0.588, -0.573, -0.253); at (-3.631, 1.462, -0.636)
H14: force (0.465, 0.213, -0.972); at (-2.796, 0.435, -1.899)
H15: force (0.665, 0.448, 0.051); at (-4.051, -0.273, -0.897)
H16: force (-0.247, 0.664, 0.635); at (-0.978, -0.777, 1.944)
H17: force (0.006, 1.527, -0.363); at (-0.396, -2.225, 1.169)
H18: force (-0.104, -0.445, -0.264); at (1.339, -1.880, -0.729)
H19: force (-0.884, 0.496, 0.989); at (3.327, -0.634, -1.488)
H20: force (-0.169, -0.844, -0.296); at (2.240, 2.571, 1.149)
H21: force (0.770, -0.435, -0.749); at (0.201, 1.314, 1.860)

**C#CCOCS**

Energy above the relaxed shape: 0.079 eV

C1: force (-0.066, -0.204, -0.101); at (0.729, -1.747, -1.825)
C2: force (-0.392, -0.601, -0.461); at (0.935, -0.806, -1.100)
C3: force (1.366, 0.766, 0.738); at (1.091, 0.328, -0.222)
O4: force (-0.013, 0.662, -0.336); at (-0.046, 1.154, -0.127)
C5: force (0.758, -1.189, 0.657); at (-1.170, 0.550, 0.414)
S6: force (-0.090, 0.018, -0.022); at (-0.990, 0.107, 2.184)
H7: force (0.113, 0.234, 0.146); at (0.535, -2.590, -2.455)
H8: force (-0.740, -0.438, 0.353); at (1.915, 0.978, -0.609)
H9: force (-0.231, 0.185, -0.576); at (1.400, -0.022, 0.791)
H10: force (-0.508, 0.767, -0.244); at (-2.019, 1.173, 0.307)
H11: force (-0.190, -0.183, -0.072); at (-1.351, -0.405, -0.071)
H12: force (-0.008, -0.016, -0.084); at (-1.007, 1.356, 2.665)

**COC[C@H](CN)CC#N**

Energy above the relaxed shape: 0.835 eV

C1: force (0.310, -0.634, 1.316); at (2.875, 0.668, 1.104)
O2: force (-0.523, 0.678, -1.879); at (1.632, -0.016, 1.195)
C3: force (1.333, -3.078, 0.204); at (0.977, 0.135, -0.102)
C4: force (2.087, 0.634, 1.554); at (-0.399, -0.574, -0.072)
C5: force (-0.796, -2.601, 0.604); at (-1.021, -0.473, -1.423)
N6: force (3.098, 0.674, 3.502); at (-2.255, -1.293, -1.453)
C7: force (1.893, 1.746, -0.543); at (-1.232, 0.002, 1.091)
C8: force (0.400, -2.285, 0.724); at (-1.488, 1.429, 0.843)
N9: force (-0.296, 2.240, -0.472); at (-1.570, 2.550, 0.667)
H10: force (0.240, -0.094, -0.206); at (3.291, 0.574, 2.112)
H11: force (-0.784, 0.837, 0.358); at (3.584, 0.166, 0.388)
H12: force (0.248, -0.192, -0.713); at (2.704, 1.744, 0.991)
H13: force (-1.085, 0.143, 0.864); at (1.691, -0.321, -0.878)
H14: force (-0.422, 1.794, 0.072); at (0.925, 1.134, -0.417)
H15: force (0.088, -0.197, -0.385); at (-0.222, -1.604, 0.240)
H16: force (0.259, -0.205, -0.491); at (-0.277, -0.771, -2.144)
H17: force (-0.737, 2.235, -0.562); at (-1.257, 0.515, -1.595)
H18: force (-2.504, 0.592, -3.321); at (-2.822, -1.078, -2.162)
H19: force (-0.044, -0.747, -0.295); at (-2.046, -2.255, -1.346)
H20: force (-2.784, -1.388, 0.266); at (-2.113, -0.499, 1.034)
H21: force (0.022, -0.150, -0.600); at (-0.774, -0.094, 2.087)

**C=CC[C@H]1C=C1Oc1ccccc1**

Energy above the relaxed shape: 0.427 eV

C1: force (1.183, -0.381, 0.714); at (1.659, -4.436, 1.057)
C2: force (-1.502, 1.101, -0.486); at (1.306, -3.279, 0.526)
C3: force (1.202, -2.644, 0.427); at (2.105, -1.988, 0.508)
C4: force (-1.257, 1.760, 1.803); at (1.498, -0.932, 1.318)
C5: force (-1.099, -1.574, 0.434); at (1.684, 0.577, 0.934)
C6: force (0.942, 0.074, -0.465); at (0.509, 0.036, 0.761)
O7: force (-0.525, 0.327, -0.021); at (-0.708, 0.036, 0.229)
C8: force (1.554, -1.032, 0.930); at (-1.231, 1.205, -0.366)
C9: force (-1.304, 1.144, -1.288); at (-0.519, 2.389, -0.408)
C10: force (-0.838, -1.889, 0.860); at (-1.119, 3.494, -1.070)
C11: force (1.279, 1.892, -0.483); at (-2.439, 3.354, -1.581)
C12: force (0.470, -1.338, 0.934); at (-3.083, 2.152, -1.532)
C13: force (-2.218, -0.353, -0.889); at (-2.467, 1.049, -0.897)
H14: force (0.135, 0.163, -0.041); at (0.998, -5.297, 1.077)
H15: force (-0.838, -0.074, -0.438); at (2.661, -4.534, 1.535)
H16: force (0.633, -0.212, 0.132); at (0.279, -3.167, 0.123)
H17: force (-0.417, 0.642, -0.455); at (3.091, -2.300, 0.940)
H18: force (0.171, 0.336, -0.433); at (2.233, -1.686, -0.516)
H19: force (0.390, 0.150, -1.345); at (1.351, -1.171, 2.420)
H20: force (0.610, 0.796, -0.068); at (2.393, 1.346, 0.896)
H21: force (0.784, 0.141, 0.374); at (0.452, 2.451, -0.004)
H22: force (0.157, 0.645, -0.264); at (-0.589, 4.415, -1.062)
H23: force (0.279, -0.686, 0.412); at (-2.905, 4.228, -2.076)
H24: force (-0.519, 0.025, -0.314); at (-4.070, 2.027, -1.910)
H25: force (0.727, 0.988, -0.028); at (-3.009, 0.074, -0.829)